**Bonds broken and formed, calculated (gas phase, 298.15 K, bond dissociation enthalpies in kJ/mol, machine-learned potential, ±1.8 kJ/mol)**

CCC(C)(C)F + N → CN + CC(C)(C)F; broken C-C in CCC(C)(C)F 380, N-H in N 449; formed C-N in CN 352, C-H in CC(C)(C)F 433; ΔH 829 - 785 = 44 kJ/mol